Length of the N:O bond by substituent, calculated (gas phase)

{"substituent": "cyclopropyl", "molecule": "CC(C)(C)c1cc(C2CC2)on1", "length_of_the_n_o_bond_angstrom": 1.398}
{"substituent": "methyl", "molecule": "Cc1cc(C(C)(C)C)no1", "length_of_the_n_o_bond_angstrom": 1.396}
{"substituent": "methylsulfonyl", "molecule": "CC(C)(C)c1cc(S(C)(=O)=O)on1", "length_of_the_n_o_bond_angstrom": 1.397}
{"substituent": "hydroxy", "molecule": "CC(C)(C)c1cc(O)on1", "length_of_the_n_o_bond_angstrom": 1.414}
{"substituent": "ethynyl", "molecule": "C#Cc1cc(C(C)(C)C)no1", "length_of_the_n_o_bond_angstrom": 1.390}
{"substituent": "dimethylamino", "molecule": "CN(C)c1cc(C(C)(C)C)no1", "length_of_the_n_o_bond_angstrom": 1.414}
{"substituent": "methylthio", "molecule": "CSc1cc(C(C)(C)C)no1", "length_of_the_n_o_bond_angstrom": 1.406}
{"substituent": "nitro", "molecule": "CC(C)(C)c1cc([N+](=O)[O-])on1", "length_of_the_n_o_bond_angstrom": 1.396}
{"substituent": "isopropyl", "molecule": "CC(C)c1cc(C(C)(C)C)no1", "length_of_the_n_o_bond_angstrom": 1.399}
{"substituent": "tert-butyl", "molecule": "CC(C)(C)c1cc(C(C)(C)C)on1", "length_of_the_n_o_bond_angstrom": 1.398}
{"substituent": "phenyl", "molecule": "CC(C)(C)c1cc(-c2ccccc2)on1", "length_of_the_n_o_bond_angstrom": 1.395}
{"substituent": "H", "molecule": "CC(C)(C)c1ccon1", "length_of_the_n_o_bond_angstrom": 1.392}
{"substituent": "methoxy", "molecule": "COc1cc(C(C)(C)C)no1", "length_of_the_n_o_bond_angstrom": 1.412}
{"substituent": "acetyl", "molecule": "CC(=O)c1cc(C(C)(C)C)no1", "length_of_the_n_o_bond_angstrom": 1.390}
{"substituent": "acetamido", "molecule": "CC(=O)Nc1cc(C(C)(C)C)no1", "length_of_the_n_o_bond_angstrom": 1.407}
{"substituent": "benzyl", "molecule": "CC(C)(C)c1cc(Cc2ccccc2)on1", "length_of_the_n_o_bond_angstrom": 1.400}
{"substituent": "hydroxymethyl", "molecule": "CC(C)(C)c1cc(CO)on1", "length_of_the_n_o_bond_angstrom": 1.401}
{"substituent": "carbamoyl", "molecule": "CC(C)(C)c1cc(C(N)=O)on1", "length_of_the_n_o_bond_angstrom": 1.395}
{"substituent": "vinyl", "molecule": "C=Cc1cc(C(C)(C)C)no1", "length_of_the_n_o_bond_angstrom": 1.393}
{"substituent": "fluoro", "molecule": "CC(C)(C)c1cc(F)on1", "length_of_the_n_o_bond_angstrom": 1.408}